# Vibrations of CCCC[C@H](Cl)CC#N, C7H12ClN (calculated, gas phase, harmonic)

Vibrational wavenumbers, cm⁻¹: 54, 59, 89, 117, 127, 163, 242, 255, 279, 351, 371, 412, 461, 531, 715, 747, 816, 879, 911, 937, 955, 1043, 1046, 1088, 1095, 1140, 1150, 1224, 1240, 1278, 1294, 1324, 1340, 1352, 1360, 1396, 1419, 1422, 1476, 1482, 1496, 1505, 1508, 1518, 2297, 3019, 3023, 3030, 3036, 3057, 3066, 3072, 3086, 3098, 3110, 3118, 3128
Zero-point energy: 112.7 kcal/mol
Entropy at 298.15 K (vibrations below 60 cm^-1 counted as 60): 436.5 J/(mol K)
Rotational constants (GHz): 1.569, 0.714, 0.510